## Conformers, computed (isolated molecules, atoms numbered as in the SMILES, hydrogens last, machine-learned potential, ±0.1 kcal/mol)

### FC(F)(F)O[C@H](c1nccc2ocnc12)N1CCCCC1

| conformer | shape | relative energy (kcal/mol) |
| --- | --- | --- |
| 1 | F1-C2-O5-C6 177°; C2-O5-C6-C7 -93°; O5-C6-C7-N8 -35°; O5-C6-N16-C17 -71°; C6 on N16 equatorial | 0.00 |
| 2 | F1-C2-O5-C6 -62°; C2-O5-C6-C7 -90°; O5-C6-C7-N8 146°; O5-C6-N16-C17 61°; C6 on N16 equatorial | 0.44 |
| 3 | F1-C2-O5-C6 -62°; C2-O5-C6-C7 -91°; O5-C6-C7-N8 146°; O5-C6-N16-C17 67°; C6 on N16 equatorial | 2.35 |
| 4 | F1-C2-O5-C6 -56°; C2-O5-C6-C7 -136°; O5-C6-C7-N8 -39°; O5-C6-N16-C17 68°; C6 on N16 equatorial | 2.51 |
| 5 | F1-C2-O5-C6 -64°; C2-O5-C6-C7 -95°; O5-C6-C7-N8 129°; O5-C6-N16-C17 -66°; C6 on N16 equatorial | 3.23 |

### FC(F)(F)O[C@]1(Br)CCOCCC[C@]1(Cl)/C=N/c1nnn[nH]1

| conformer | shape | relative energy (kcal/mol) |
| --- | --- | --- |
| 1 | F1-C2-O5-C6 -87°; C2-O5-C6-Br7 49°; C13-C14-C16-N17 97°; C16-N17-C18-N19 18° | 0.00 |
| 2 | F1-C2-O5-C6 -86°; C2-O5-C6-Br7 47°; C13-C14-C16-N17 -38°; C16-N17-C18-N19 -16° | 0.32 |
| 3 | F1-C2-O5-C6 77°; C2-O5-C6-Br7 81°; C13-C14-C16-N17 9°; C16-N17-C18-N19 -9° | 0.53 |
| 4 | F1-C2-O5-C6 74°; C2-O5-C6-Br7 84°; C13-C14-C16-N17 -129°; C16-N17-C18-N19 -21° | 1.21 |
| 5 | F1-C2-O5-C6 -48°; C2-O5-C6-Br7 76°; C13-C14-C16-N17 -36°; C16-N17-C18-N19 -13° | 1.48 |

### FC(F)(F)O[C@]1(Br)CCOCCC[C@]1(Cl)/C=N\c1nnn[nH]1

| conformer | shape | relative energy (kcal/mol) |
| --- | --- | --- |
| 1 | F1-C2-O5-C6 -45°; C2-O5-C6-Br7 76°; C13-C14-C16-N17 69°; C16-N17-C18-N19 -58° | 0.00 |
| 2 | F1-C2-O5-C6 29°; C2-O5-C6-Br7 49°; C13-C14-C16-N17 78°; C16-N17-C18-N19 -63° | 0.02 |
| 3 | F1-C2-O5-C6 162°; C2-O5-C6-Br7 36°; C13-C14-C16-N17 75°; C16-N17-C18-N19 -59° | 2.17 |
| 4 | F1-C2-O5-C6 -76°; C2-O5-C6-Br7 -65°; C13-C14-C16-N17 70°; C16-N17-C18-N19 -60° | 2.41 |